Tautomeric equilibria (calculated, gas phase, 298.15 K, from a machine-learned potential, ±1.7 kJ/mol)

| tautomer A | tautomer B | ΔH (A to B) (kJ/mol) | ΔG (A to B) (kJ/mol) |
| --- | --- | --- | --- |
| COOC(=O)CC(=O)O | COOC(O)=CC(=O)O | 31 | 36 |
| COOC(=O)CC(=O)O | COOC(=O)C=C(O)O | 32 | 37 |
| CC(=O)SCN(C)C | C=C(O)SCN(C)C | 73 | 79 |